## Isomers (computed, gas phase, 298.15 K)

### C6H10FN (±0.008 eV)

isomer: enthalpy above the lowest of these (eV)
C=C(/C=C/F)N(C)C: 0.000
C=C(/C=C\F)N(C)C: 0.048

### C19H28 (±0.013 eV)

c1ccc(CCC[C@@]23CCCCC[C@H]2CCC3)cc1: 0.000
c1ccc(CCC[C@@]23CCCCC[C@@H]2CCC3)cc1: 0.018

### C13H23NO2S6 (±0.014 eV)

NS(=O)(=O)[C@@H]1CC[C@@]2(SC[C@H]3CCCSCC3)SCS[C@H]2S1: 0.000
NS(=O)(=O)[C@@H]1CC[C@]2(SC[C@@H]3CCCSCC3)SCS[C@H]2S1: 0.122
NS(=O)(=O)[C@@H]1CC[C@]2(SC[C@@H]3CCCSCC3)SCS[C@@H]2S1: 0.177
NS(=O)(=O)[C@@H]1CC[C@@]2(SC[C@@H]3CCCSCC3)SCS[C@@H]2S1: 0.231

### C15H22N4O3S2 (±0.04 eV)

C[C@@]12CS[C@H](C(=O)Nc3ncccc3S(C)(=O)=O)C[C@H]1CNCN2: 0.000
O=S(=O)(Nc1nccnn1)[C@@H]1CCCC[C@@H]1CO[C@H]1CC[C@@H]2S[C@H]12: 1.801